Torsional profiles, computed (isolated molecules, the rest relaxed at each angle, atoms numbered as in the SMILES, hydrogens last, machine-learned potential, ±0.1 kcal/mol)

**COCc1ncccn1**

O2-C3-C4-N5 angle (degrees)	energy (kcal/mol)
0	0.0
15	0.0
30	0.2
45	0.4
60	0.4
75	0.3
90	0.3
105	0.3
120	0.4
135	0.4
150	0.2
165	0.1
180	0.0
195	0.1
210	0.2
225	0.4
240	0.4
255	0.3
270	0.3
285	0.3
300	0.4
315	0.4
330	0.2
345	0.0

**FC(F)[C@@H]1C=C1c1ccco1**

F1-C2-C4-C5 angle (degrees)	energy (kcal/mol)
0	1.7
15	1.1
30	0.8
45	1.1
60	1.7
75	2.3
90	2.4
105	1.9
120	1.0
135	0.2
150	0.0
165	0.3
180	1.1
195	2.0
210	2.6
225	2.6
240	2.2
255	1.7
270	1.4
285	1.6
300	2.0
315	2.5
330	2.6
345	2.3